Computed heats of reaction (gas phase, 298.15 K, ±0.8 kcal/mol)

{"reaction": "CC(=O)Nc1csc(C(C)=O)n1 + C#N = CC(=O)Nc1csc(C(C)(O)C#N)n1", "delta_h_kcal_per_mol": -6.9}
{"reaction": "CC(=O)Nc1csc(C(C)=O)n1 + ClCl = CC(=O)c1nc(NC(=O)CCl)cs1 + Cl", "delta_h_kcal_per_mol": -26.3}
{"reaction": "C(=Cc1ccccc1)CCc1ccccc1 + Br = BrC(CCc1ccccc1)Cc1ccccc1", "delta_h_kcal_per_mol": -17.1}
{"reaction": "C(=Cc1ccccc1)CCc1ccccc1 + BrBr = BrC(CCc1ccccc1)C(Br)c1ccccc1", "delta_h_kcal_per_mol": -26.9}
{"reaction": "COC1=NCCO1 + ClCl = COC1=NC(Cl)CO1 + Cl", "delta_h_kcal_per_mol": -32.0}
{"reaction": "COC1=NCCO1 + [H][H] = COC1NCCO1", "delta_h_kcal_per_mol": -11.4}